**Electron affinities of radicals, computed (isolated molecules, 298.15 K, machine-learned potential, ±0.4 kcal/mol)**

radical	anion	electron affinity (kcal/mol)
CC(Cl)B([O])O	CC(Cl)B([O-])O	76.9